Computed forces (±0.2 kcal/mol/Å), one bond to hydrogen stretched or pressed. Atoms in the order of the SMILES, hydrogens last

molecule                         bond     relaxed length (Å)  length (Å)  force on H, away from its neighbour (kcal/mol/Å)  energy above the relaxed shape (kcal/mol)
C/N=C/C=C/Cc1ccccc1              C12–H25  1.082               0.953       153.1                                             8.8
N#C[C@](O)(Cc1ccc(Cl)cc1)C(N)=O  C12–H22  1.082               1.191       -63.5                                             3.8
C=CCBCC(F)F                      C3–H12   1.086               1.194       -62.0                                             3.7
C=CO[C@H](/C=C/P(C)C)c1ccncc1    C1–H16   1.078               1.185       -65.3                                             3.9
CC(=O)O/C=C/C[SiH3]              C7–H14   1.091               0.960       146.3                                             8.4
CS[C@H]1C[C@@H]1/C=C\c1ccco1     C4–H18   1.080               1.295       -96.2                                             12.7